Vibrations (calculated, isolated molecules, harmonic)

FC(F)(F)Oc1nonc1Br, C3BrF3N2O2

Harmonic vibrations (cm^-1): 30, 74, 92, 168, 210, 331, 338, 396, 438, 458, 560, 602, 627, 708, 710, 804, 889, 930, 939, 1038, 1177, 1229, 1268, 1316, 1440, 1511, 1619
Zero-point energy: 28.5 kcal/mol
Entropy at 298.15 K (vibrations below 60 cm^-1 counted as 60): 411.1 J/(mol K)
Rotational constants (GHz): 1.364, 0.480, 0.378

FC(F)(F)Oc1nonc1Cl, C3ClF3N2O2

Harmonic vibrations (cm^-1): 30, 75, 113, 184, 229, 341, 362, 447, 459, 501, 569, 600, 627, 710, 714, 809, 891, 933, 948, 1044, 1204, 1229, 1269, 1317, 1446, 1527, 1624
Zero-point energy: 28.9 kcal/mol
Entropy at 298.15 K (vibrations below 60 cm^-1 counted as 60): 399.7 J/(mol K)
Rotational constants (GHz): 1.685, 0.652, 0.512